Computed vibrations (isolated molecules, harmonic)

Br/C=C\C=C/C1CCC1, C8H11Br:

Harmonic vibrations (cm^-1): 27, 46, 87, 130, 182, 205, 360, 368, 448, 523, 607, 661, 703, 711, 785, 791, 812, 912, 933, 940, 952, 978, 1007, 1038, 1045, 1105, 1164, 1206, 1221, 1248, 1254, 1258, 1271, 1282, 1291, 1325, 1364, 1449, 1482, 1492, 1517, 1618, 1688, 3057, 3060, 3070, 3080, 3118, 3121, 3134, 3138, 3172, 3185, 3235
Zero-point energy: 105.6 kcal/mol
Entropy at 298.15 K (vibrations below 60 cm^-1 counted as 60): 416.0 J/(mol K)
Rotational constants (GHz): 5.271, 0.305, 0.301

Br/C=C/C=C\[C@H]1CO1, C6H7BrO:

Harmonic vibrations (cm^-1): 48, 76, 125, 149, 246, 273, 308, 388, 529, 603, 756, 782, 825, 846, 851, 946, 956, 1001, 1048, 1095, 1158, 1161, 1180, 1230, 1271, 1283, 1323, 1374, 1463, 1527, 1623, 1695, 3110, 3158, 3164, 3180, 3195, 3207, 3212
Zero-point energy: 72.0 kcal/mol
Entropy at 298.15 K (vibrations below 60 cm^-1 counted as 60): 395.8 J/(mol K)
Rotational constants (GHz): 5.205, 0.369, 0.353

Br/C=C\C=C\[C@H]1CO1, C6H7BrO:

Harmonic vibrations (cm^-1): 48, 75, 128, 174, 177, 368, 390, 401, 504, 583, 702, 720, 829, 864, 872, 937, 960, 999, 1092, 1099, 1153, 1164, 1186, 1228, 1272, 1279, 1322, 1351, 1431, 1527, 1632, 1703, 3109, 3143, 3156, 3158, 3174, 3205, 3236
Zero-point energy: 72.0 kcal/mol
Entropy at 298.15 K (vibrations below 60 cm^-1 counted as 60): 393.5 J/(mol K)
Rotational constants (GHz): 5.039, 0.398, 0.378

Br/C=C/C=C/Cc1ccccc1, C11H11Br:

Harmonic vibrations (cm^-1): 28, 39, 79, 86, 115, 187, 226, 304, 322, 336, 361, 410, 489, 514, 629, 654, 712, 749, 752, 772, 826, 828, 860, 932, 949, 956, 988, 1003, 1006, 1010, 1021, 1051, 1100, 1161, 1172, 1199, 1200, 1202, 1233, 1295, 1313, 1334, 1334, 1362, 1376, 1482, 1488, 1535, 1628, 1633, 1655, 1700, 3024, 3058, 3139, 3159, 3171, 3172, 3172, 3186, 3196, 3208, 3215
Zero-point energy: 116.2 kcal/mol
Entropy at 298.15 K (vibrations below 60 cm^-1 counted as 60): 460.4 J/(mol K)
Rotational constants (GHz): 1.520, 0.202, 0.190

Br/C=C/C=C\Cc1ccccc1, C11H11Br:

Harmonic vibrations (cm^-1): 14, 20, 93, 97, 128, 179, 241, 266, 329, 367, 410, 441, 484, 570, 602, 628, 709, 737, 756, 769, 815, 848, 859, 924, 937, 952, 988, 1000, 1005, 1007, 1020, 1050, 1098, 1129, 1172, 1197, 1200, 1224, 1233, 1281, 1305, 1321, 1339, 1366, 1435, 1485, 1492, 1532, 1617, 1633, 1653, 1691, 3048, 3094, 3150, 3170, 3170, 3172, 3186, 3189, 3195, 3207, 3212
Zero-point energy: 116.4 kcal/mol
Entropy at 298.15 K (vibrations below 60 cm^-1 counted as 60): 455.6 J/(mol K)
Rotational constants (GHz): 1.696, 0.203, 0.190

Br/C=C\C=C/Cc1ccccc1, C11H11Br:

Harmonic vibrations (cm^-1): 16, 21, 39, 117, 134, 168, 247, 318, 357, 411, 448, 471, 506, 586, 628, 631, 684, 708, 714, 753, 789, 847, 860, 921, 937, 941, 988, 992, 1006, 1008, 1019, 1050, 1097, 1109, 1172, 1198, 1201, 1223, 1233, 1284, 1304, 1334, 1342, 1367, 1441, 1484, 1491, 1532, 1616, 1633, 1652, 1691, 3045, 3089, 3157, 3169, 3171, 3172, 3186, 3187, 3196, 3207, 3235
Zero-point energy: 116.6 kcal/mol
Entropy at 298.15 K (vibrations below 60 cm^-1 counted as 60): 453.2 J/(mol K)
Rotational constants (GHz): 2.270, 0.198, 0.189